Calculated enthalpies of homolysis (isolated molecules, 298.15 K, machine-learned potential, ±0.019 eV):

**CC(C)(Br)CCN**

{"bond": "C-H", "radicals_formed": "[CH2]C(C)(Br)CCN + [H]", "enthalpy_of_homolysis_ev": 4.333}
{"bond": "N-H", "radicals_formed": "CC(C)(Br)CC[NH] + [H]", "enthalpy_of_homolysis_ev": 4.306}
{"bond": "C-H", "radicals_formed": "CC(C)(Br)[CH]CN + [H]", "enthalpy_of_homolysis_ev": 4.189}
{"bond": "C-H", "radicals_formed": "CC(C)(Br)C[CH]N + [H]", "enthalpy_of_homolysis_ev": 3.934}
{"bond": "C-C", "radicals_formed": "C[C](C)Br + [CH2]CN", "enthalpy_of_homolysis_ev": 3.795}
{"bond": "C-C", "radicals_formed": "[CH3] + C[C](Br)CCN", "enthalpy_of_homolysis_ev": 3.775}
{"bond": "C-N", "radicals_formed": "[CH2]CC(C)(C)Br + [NH2]", "enthalpy_of_homolysis_ev": 3.685}
{"bond": "C-C", "radicals_formed": "[CH2]C(C)(C)Br + [CH2]N", "enthalpy_of_homolysis_ev": 3.447}
{"bond": "C-Br", "radicals_formed": "C[C](C)CCN + [Br]", "enthalpy_of_homolysis_ev": 3.067}

**SC1CCCC1**

{"bond": "C-H", "radicals_formed": "SC1C[CH]CC1 + [H]", "enthalpy_of_homolysis_ev": 4.177}
{"bond": "C-H", "radicals_formed": "SC1[CH]CCC1 + [H]", "enthalpy_of_homolysis_ev": 4.163}
{"bond": "C-H", "radicals_formed": "S[C]1CCCC1 + [H]", "enthalpy_of_homolysis_ev": 3.940}
{"bond": "S-H", "radicals_formed": "[S]C1CCCC1 + [H]", "enthalpy_of_homolysis_ev": 3.784}
{"bond": "C-S", "radicals_formed": "[SH] + [CH]1CCCC1", "enthalpy_of_homolysis_ev": 3.107}

**[SiH3]C1C=CNC=C1**

{"bond": "C-H", "radicals_formed": "[SiH3]C1[C]=CNC=C1 + [H]", "enthalpy_of_homolysis_ev": 4.911}
{"bond": "C-H", "radicals_formed": "[SiH3]C1C=[C]NC=C1 + [H]", "enthalpy_of_homolysis_ev": 4.785}
{"bond": "Si-H", "radicals_formed": "[SiH2]C1C=CNC=C1 + [H]", "enthalpy_of_homolysis_ev": 3.960}
{"bond": "N-H", "radicals_formed": "[SiH3]C1C=C[N]C=C1 + [H]", "enthalpy_of_homolysis_ev": 3.360}
{"bond": "C-H", "radicals_formed": "[SiH3][C]1C=CNC=C1 + [H]", "enthalpy_of_homolysis_ev": 2.947}
{"bond": "C-Si", "radicals_formed": "[SiH3] + [CH]1C=CNC=C1", "enthalpy_of_homolysis_ev": 2.442}

**C=C(O)C=COC(C)=O**

{"bond": "C-C", "radicals_formed": "C=[C]O + [CH]=COC(C)=O", "enthalpy_of_homolysis_ev": 5.125}
{"bond": "C-H", "radicals_formed": "[CH]=C(O)C=COC(C)=O + [H]", "enthalpy_of_homolysis_ev": 4.958}
{"bond": "C-H", "radicals_formed": "C=C(O)C=[C]OC(C)=O + [H]", "enthalpy_of_homolysis_ev": 4.925}
{"bond": "C-H", "radicals_formed": "C=C(O)[C]=COC(C)=O + [H]", "enthalpy_of_homolysis_ev": 4.672}
{"bond": "C-O", "radicals_formed": "C=[C]C=COC(C)=O + [OH]", "enthalpy_of_homolysis_ev": 4.414}
{"bond": "C-O", "radicals_formed": "[CH]=CC(=C)O + CC([O])=O", "enthalpy_of_homolysis_ev": 4.355}
{"bond": "C-H", "radicals_formed": "[CH2]C(=O)OC=CC(=C)O + [H]", "enthalpy_of_homolysis_ev": 4.260}
{"bond": "C-C", "radicals_formed": "C=C(O)C=CO[C]=O + [CH3]", "enthalpy_of_homolysis_ev": 4.101}
{"bond": "O-H", "radicals_formed": "C=C([O])C=COC(C)=O + [H]", "enthalpy_of_homolysis_ev": 3.720}
{"bond": "C-O", "radicals_formed": "C=C(O)C=C[O] + C[C]=O", "enthalpy_of_homolysis_ev": 2.676}